Electron affinities of radicals, computed (gas phase, 298.15 K, ±0.03 eV)

radical: anion; electron affinity (eV)
CO[C]1CC(c2ccccc2)OC1=O: CO[C-]1CC(c2ccccc2)OC1=O; 1.487